## Calculated vibrations (gas phase, harmonic)

### C(#Cc1ccc2ncncc2n1)c1ccnnc1, C13H7N5

Frequencies (harmonic, cm-1): 17, 33, 36, 101, 128, 168, 193, 226, 296, 360, 373, 388, 414, 484, 490, 518, 527, 542, 561, 573, 648, 669, 692, 698, 759, 794, 815, 833, 868, 869, 925, 949, 950, 972, 996, 1005, 1006, 1012, 1069, 1092, 1113, 1156, 1169, 1183, 1204, 1267, 1307, 1316, 1352, 1362, 1378, 1403, 1433, 1451, 1481, 1520, 1575, 1590, 1620, 1626, 1648, 2288, 3176, 3195, 3196, 3198, 3204, 3216, 3218
Zero-point energy: 465.9 kJ/mol
Entropy at 298.15 K (vibrations below 60 cm^-1 counted as 60): 484.5 J/(mol K)
Rotational constants (GHz): 1.818, 0.143, 0.132

### C(#Cc1cccc2nc[nH]c12)COc1cnccn1, C14H10N4O

Frequencies (harmonic, cm-1): 18, 30, 38, 70, 90, 140, 206, 216, 218, 259, 275, 325, 390, 394, 429, 432, 526, 541, 549, 562, 573, 608, 615, 635, 643, 672, 679, 757, 766, 812, 838, 852, 855, 876, 919, 926, 943, 952, 978, 982, 1021, 1027, 1032, 1062, 1084, 1093, 1114, 1186, 1189, 1221, 1235, 1290, 1296, 1314, 1318, 1320, 1341, 1388, 1402, 1438, 1448, 1465, 1482, 1506, 1521, 1537, 1586, 1632, 1644, 1660, 2292, 3072, 3139, 3174, 3192, 3194, 3206, 3208, 3215, 3250, 3586
Zero-point energy: 574.1 kJ/mol
Entropy at 298.15 K (vibrations below 60 cm^-1 counted as 60): 511.8 J/(mol K)
Rotational constants (GHz): 0.718, 0.239, 0.191

### C(#Cc1ccn[nH]1)c1cccnn1, C9H6N4

Frequencies (harmonic, cm-1): 26, 46, 54, 151, 156, 288, 289, 370, 436, 469, 544, 549, 551, 636, 649, 666, 694, 758, 805, 822, 832, 896, 934, 958, 1011, 1021, 1043, 1057, 1064, 1109, 1140, 1157, 1194, 1230, 1274, 1320, 1366, 1401, 1446, 1462, 1483, 1587, 1597, 1627, 2293, 3197, 3208, 3220, 3261, 3282, 3673
Zero-point energy: 360.7 kJ/mol
Entropy at 298.15 K (vibrations below 60 cm^-1 counted as 60): 426.8 J/(mol K)
Rotational constants (GHz): 3.676, 0.295, 0.273